**Bond dissociation enthalpies, computed (gas phase, 298.15 K, ±3 kJ/mol)**

**COP(=O)(OC)OCC(=O)OCS(C)(=O)=O**

bond: radicals formed; bond dissociation enthalpy (kJ/mol)
O-P: CO[P](=O)OC + CS(=O)(=O)COC(=O)C[O]; 490
O-P: C[O] (methoxy radical) + CO[P](=O)OCC(=O)OCS(C)(=O)=O; 478
C-H: [CH2]S(=O)(=O)COC(=O)COP(=O)(OC)OC + [H] (hydrogen atom); 438
C-O: COP(=O)(OC)OC[C]=O + CS(=O)(=O)C[O]; 427
C-H: COP(=O)(OC)OCC(=O)O[CH]S(C)(=O)=O + [H] (hydrogen atom); 427
C-H: [CH2]OP(=O)(OC)OCC(=O)OCS(C)(=O)=O + [H] (hydrogen atom); 422
C-C: [CH2]OP(=O)(OC)OC + CS(=O)(=O)CO[C]=O; 398
C-H: COP(=O)(OC)O[CH]C(=O)OCS(C)(=O)=O + [H] (hydrogen atom); 398
C-O: [CH3] (methyl radical) + COP([O])(=O)OCC(=O)OCS(C)(=O)=O; 393
C-O: COP(=O)(OC)OCC([O])=O + [CH2]S(C)(=O)=O; 387
C-O: COP([O])(=O)OC + [CH2]C(=O)OCS(C)(=O)=O; 368
C-S: COP(=O)(OC)OCC(=O)OC[S](=O)=O + [CH3] (methyl radical); 310
C-S: [CH2]OC(=O)COP(=O)(OC)OC + C[S](=O)=O; 290

**C#CCN(C)C(C)=O**

C-H: [C]#CCN(C)C(C)=O + [H] (hydrogen atom); 556
C-C: [C]#C + [CH2]N(C)C(C)=O; 480
C-H: C#CCN(C)C([CH2])=O + [H] (hydrogen atom); 414
C-H: C#CCN([CH2])C(C)=O + [H] (hydrogen atom); 389
C-N: C#CC[N]C + C[C]=O (acetyl radical); 381
C-N: C#CC[N]C(C)=O + [CH3] (methyl radical); 376
C-C: C#CCN(C)[C]=O + [CH3] (methyl radical); 362
C-H: C#C[CH]N(C)C(C)=O + [H] (hydrogen atom); 339
C-N: C#C[CH2] + C[N]C(C)=O; 320

**CSc1cccc(C(N)=O)c1**

C-H: CSc1[c]ccc(C(N)=O)c1 + [H] (hydrogen atom); 473
C-H: CSc1c[c]cc(C(N)=O)c1 + [H] (hydrogen atom); 472
C-H: CSc1cc[c]c(C(N)=O)c1 + [H] (hydrogen atom); 467
C-H: CSc1[c]c(C(N)=O)ccc1 + [H] (hydrogen atom); 465
N-H: CSc1cccc(C([NH])=O)c1 + [H] (hydrogen atom); 462
C-C: CSc1c[c]ccc1 + N[C]=O; 422
C-N: CSc1cccc([C]=O)c1 + [NH2] (amino radical); 411
C-H: [CH2]Sc1cccc(C(N)=O)c1 + [H] (hydrogen atom); 396
C-S: C[S] + NC(=O)c1c[c]ccc1; 364
C-S: [CH3] (methyl radical) + NC(=O)c1cccc([S])c1; 285

**Cc1ccc(CSC(=O)Cc2ccncc2)cc1**

C-H: Cc1ccc(CSC(=O)Cc2[c]cncc2)cc1 + [H] (hydrogen atom); 476
C-H: Cc1c[c]c(CSC(=O)Cc2ccncc2)cc1 + [H] (hydrogen atom); 475
C-H: Cc1[c]cc(CSC(=O)Cc2ccncc2)cc1 + [H] (hydrogen atom); 471
C-H: Cc1ccc(CSC(=O)Cc2c[c]ncc2)cc1 + [H] (hydrogen atom); 450
C-C: [CH3] (methyl radical) + O=C(Cc1ccncc1)SCc1cc[c]cc1; 436
C-C: Cc1cc[c]cc1 + [CH2]SC(=O)Cc1ccncc1; 414
C-C: [CH2]C(=O)SCc1ccc(C)cc1 + [c]1ccncc1; 410
C-H: [CH2]c1ccc(CSC(=O)Cc2ccncc2)cc1 + [H] (hydrogen atom); 376
C-H: Cc1ccc(CSC(=O)[CH]c2ccncc2)cc1 + [H] (hydrogen atom); 360
C-H: Cc1ccc([CH]SC(=O)Cc2ccncc2)cc1 + [H] (hydrogen atom); 360
C-S: Cc1ccc(C[S])cc1 + O=[C]Cc1ccncc1; 327
C-C: Cc1ccc(CS[C]=O)cc1 + [CH2]c1ccncc1; 302
C-S: [CH2]c1ccc(C)cc1 + O=C([S])Cc1ccncc1; 282

**NC(=O)c1cccc2cc(C3CC3)[nH]c12**

C-C: NC(=O)c1cccc2c[c][nH]c12 + [CH]1CC1; 504
C-H: NC(=O)c1cccc2[c]c(C3CC3)[nH]c12 + [H] (hydrogen atom); 502
C-H: NC(=O)c1c[c]cc2cc(C3CC3)[nH]c12 + [H] (hydrogen atom); 473
C-H: NC(=O)c1cc[c]c2cc(C3CC3)[nH]c12 + [H] (hydrogen atom); 473
C-H: NC(=O)c1[c]ccc2cc(C3CC3)[nH]c12 + [H] (hydrogen atom); 465
N-H: [NH]C(=O)c1cccc2cc(C3CC3)[nH]c12 + [H] (hydrogen atom); 464
C-H: NC(=O)c1cccc2cc(C3[CH]C3)[nH]c12 + [H] (hydrogen atom); 453
C-C: N[C]=O + [c]1cccc2cc(C3CC3)[nH]c12; 448
C-N: [NH2] (amino radical) + O=[C]c1cccc2cc(C3CC3)[nH]c12; 415
C-H: NC(=O)c1cccc2cc([C]3CC3)[nH]c12 + [H] (hydrogen atom); 401
N-H: NC(=O)c1cccc2c1[N]C(C1CC1)=C2 + [H] (hydrogen atom); 376

**CS(=O)C1C(=O)NC(=O)C1c1ccncc1**

N-H: CS(=O)C1C(=O)[N]C(=O)C1c1ccncc1 + [H] (hydrogen atom); 513
C-H: CS(=O)C1C(=O)NC(=O)C1c1[c]cncc1 + [H] (hydrogen atom); 472
C-H: CS(=O)C1C(=O)NC(=O)C1c1c[c]ncc1 + [H] (hydrogen atom); 451
C-H: [CH2]S(=O)C1C(=O)NC(=O)C1c1ccncc1 + [H] (hydrogen atom); 427
C-C: CS(=O)C1[CH]C(=O)NC1=O + [c]1ccncc1; 405
C-H: CS(=O)[C]1C(=O)NC(=O)C1c1ccncc1 + [H] (hydrogen atom); 393
C-H: CS(=O)C1[C](c2ccncc2)C(=O)NC1=O + [H] (hydrogen atom); 349
C-S: [CH3] (methyl radical) + O=[S]C1C(=O)NC(=O)C1c1ccncc1; 238
C-S: C[S]=O + O=C1[CH]C(c2ccncc2)C(=O)N1; 203

**C=COC(C=CCC(=O)O)c1ccc(C#N)cc1**

C-C: C=COC(C=CCC(=O)O)c1cc[c]cc1 + [C]#N; 561
C-H: C=COC(C=CCC(=O)O)c1c[c]c(C#N)cc1 + [H] (hydrogen atom); 481
C-H: C=COC(C=CCC(=O)O)c1[c]cc(C#N)cc1 + [H] (hydrogen atom); 476
C-H: [CH]=COC(C=CCC(=O)O)c1ccc(C#N)cc1 + [H] (hydrogen atom); 472
C-H: C=COC([C]=CCC(=O)O)c1ccc(C#N)cc1 + [H] (hydrogen atom); 462
C-H: C=[C]OC(C=CCC(=O)O)c1ccc(C#N)cc1 + [H] (hydrogen atom); 462
O-H: C=COC(C=CCC([O])=O)c1ccc(C#N)cc1 + [H] (hydrogen atom); 461
C-H: C=COC(C=[C]CC(=O)O)c1ccc(C#N)cc1 + [H] (hydrogen atom); 459
C-O: C=COC(C=CC[C]=O)c1ccc(C#N)cc1 + [OH] (hydroxyl radical); 459
C-O: [CH]=C (vinyl radical) + N#Cc1ccc(C([O])C=CCC(=O)O)cc1; 427
C-C: [CH]=CC(OC=C)c1ccc(C#N)cc1 + [CH2]C(=O)O; 408
C-C: C=CO[CH]C=CCC(=O)O + N#Cc1cc[c]cc1; 365
C-C: C=CO[CH]c1ccc(C#N)cc1 + [CH]=CCC(=O)O; 361
C-H: C=COC(C=C[CH]C(=O)O)c1ccc(C#N)cc1 + [H] (hydrogen atom); 344
C-H: C=CO[C](C=CCC(=O)O)c1ccc(C#N)cc1 + [H] (hydrogen atom); 336
C-C: [CH2]C=CC(OC=C)c1ccc(C#N)cc1 + O=[C]O; 328
C-O: C=C[O] + N#Cc1ccc([CH]C=CCC(=O)O)cc1; 194

**COCCOCOCOC**

C-H: [CH2]OCOCOCCOC + [H] (hydrogen atom); 407
C-H: COCCO[CH]OCOC + [H] (hydrogen atom); 406
C-H: CO[CH]OCOCCOC + [H] (hydrogen atom); 406
C-H: [CH2]OCCOCOCOC + [H] (hydrogen atom); 402
C-H: COC[CH]OCOCOC + [H] (hydrogen atom); 399
C-H: CO[CH]COCOCOC + [H] (hydrogen atom); 395
C-O: [CH2]OCOCCOC + C[O] (methoxy radical); 370
C-O: COCC[O] + [CH2]OCOC; 369
C-O: [CH2]OCCOC + COC[O]; 366
C-O: COCCOC[O] + [CH2]OC; 365
C-O: C[O] (methoxy radical) + [CH2]COCOCOC; 355
C-O: [CH2]COC + COCOC[O]; 352
C-O: [CH3] (methyl radical) + COCOCOCC[O]; 348
C-C: [CH2]OC + [CH2]OCOCOC; 348
C-O: COCCOCOC[O] + [CH3] (methyl radical); 343